Computed electron affinities of radicals (gas phase, 298.15 K, machine-learned potential, ±1.9 kJ/mol):

radical           anion              electron affinity (kJ/mol)
CC(C)CC#C[CH]C=O  CC(C)CC#C[CH-]C=O  195.0
CC(CCl)C([NH])=O  CC(CCl)C([NH-])=O  306.6